**Calculated effects of one substituent (gas phase, 298.15 K, from a machine-learned potential, ±2 kJ/mol)**

Bond dissociation enthalpy:

{"substituent": "nitro", "molecule": "COC(O)(C[N+](=O)[O-])N(C)C", "product": "C[O] + CN(C)[C](O)C[N+](=O)[O-]", "bond_dissociation_enthalpy_kj_per_mol": 362}
{"substituent": "H", "molecule": "COC(C)(O)N(C)C", "product": "C[O] + C[C](O)N(C)C", "bond_dissociation_enthalpy_kj_per_mol": 376}
{"substituent": "vinyl", "molecule": "C=CCC(O)(OC)N(C)C", "product": "C=CC[C](O)N(C)C + C[O]", "bond_dissociation_enthalpy_kj_per_mol": 375}
{"substituent": "chloro", "molecule": "COC(O)(CCl)N(C)C", "product": "C[O] + CN(C)[C](O)CCl", "bond_dissociation_enthalpy_kj_per_mol": 371}
{"substituent": "methoxymethyl", "molecule": "COCCC(O)(OC)N(C)C", "product": "COCC[C](O)N(C)C + C[O]", "bond_dissociation_enthalpy_kj_per_mol": 374}
{"substituent": "2-hydroxyethyl", "molecule": "COC(O)(CCCO)N(C)C", "product": "C[O] + CN(C)[C](O)CCCO", "bond_dissociation_enthalpy_kj_per_mol": 373}

Deprotonation enthalpy:

{"substituent": "4-chlorophenyl", "molecule": "CC(CBr)OC(=O)Cc1ccc(Cl)cc1", "product": "CC(CBr)OC(=O)[CH-]c1ccc(Cl)cc1", "deprotonation_enthalpy_kj_per_mol": 1432}
{"substituent": "H", "molecule": "CC(=O)OC(C)CBr", "product": "[CH2-]C(=O)OC(C)CBr", "deprotonation_enthalpy_kj_per_mol": 1526}
{"substituent": "trifluoromethyl", "molecule": "CC(CBr)OC(=O)CC(F)(F)F", "product": "CC(CBr)OC(=O)[CH-]C(F)(F)F", "deprotonation_enthalpy_kj_per_mol": 1450}
{"substituent": "carboxy", "molecule": "CC(CBr)OC(=O)CC(=O)O", "product": "CC(CBr)OC(=O)[CH-]C(=O)O", "deprotonation_enthalpy_kj_per_mol": 1381}
{"substituent": "4-nitrophenyl", "molecule": "CC(CBr)OC(=O)Cc1ccc([N+](=O)[O-])cc1", "product": "CC(CBr)OC(=O)[CH-]c1ccc([N+](=O)[O-])cc1", "deprotonation_enthalpy_kj_per_mol": 1382}
{"substituent": "cyanomethyl", "molecule": "CC(CBr)OC(=O)CCC#N", "product": "CC(CBr)OC(=O)[CH-]CC#N", "deprotonation_enthalpy_kj_per_mol": 1469}

{"substituent": "acetyl", "molecule": "CC(=O)CC(=O)CNC(C)=O", "product": "CC(=O)[CH-]C(=O)CNC(C)=O", "deprotonation_enthalpy_kj_per_mol": 1384}
{"substituent": "methoxy", "molecule": "COCC(=O)CNC(C)=O", "product": "CO[CH-]C(=O)CNC(C)=O", "deprotonation_enthalpy_kj_per_mol": 1477}
{"substituent": "methylsulfonyl", "molecule": "CC(=O)NCC(=O)CS(C)(=O)=O", "product": "CC(=O)NCC(=O)[CH-]S(C)(=O)=O", "deprotonation_enthalpy_kj_per_mol": 1388}
{"substituent": "nitro", "molecule": "CC(=O)NCC(=O)C[N+](=O)[O-]", "product": "CC(=O)NCC(=O)[CH-][N+](=O)[O-]", "deprotonation_enthalpy_kj_per_mol": 1351}
{"substituent": "mercapto", "molecule": "CC(=O)NCC(=O)CS", "product": "CC(=O)NCC(=O)[CH-]S", "deprotonation_enthalpy_kj_per_mol": 1442}
{"substituent": "methoxycarbonyl", "molecule": "COC(=O)CC(=O)CNC(C)=O", "product": "COC(=O)[CH-]C(=O)CNC(C)=O", "deprotonation_enthalpy_kj_per_mol": 1389}
{"substituent": "cyano", "molecule": "CC(=O)NCC(=O)CC#N", "product": "CC(=O)NCC(=O)[CH-]C#N", "deprotonation_enthalpy_kj_per_mol": 1367}
{"substituent": "dimethylamino", "molecule": "CC(=O)NCC(=O)CN(C)C", "product": "CC(=O)NCC(=O)[CH-]N(C)C", "deprotonation_enthalpy_kj_per_mol": 1478}
{"substituent": "methyl", "molecule": "CCC(=O)CNC(C)=O", "product": "C[CH-]C(=O)CNC(C)=O", "deprotonation_enthalpy_kj_per_mol": 1488}
{"substituent": "hydroxy", "molecule": "CC(=O)NCC(=O)CO", "product": "CC(=O)NCC(=O)[CH-]O", "deprotonation_enthalpy_kj_per_mol": 1463}
{"substituent": "phenyl", "molecule": "CC(=O)NCC(=O)Cc1ccccc1", "product": "CC(=O)NCC(=O)[CH-]c1ccccc1", "deprotonation_enthalpy_kj_per_mol": 1420}
{"substituent": "bromo", "molecule": "CC(=O)NCC(=O)CBr", "product": "CC(=O)NCC(=O)[CH-]Br", "deprotonation_enthalpy_kj_per_mol": 1439}
{"substituent": "H", "molecule": "CC(=O)CNC(C)=O", "product": "[CH2-]C(=O)CNC(C)=O", "deprotonation_enthalpy_kj_per_mol": 1489}
{"substituent": "aminomethyl", "molecule": "CC(=O)NCC(=O)CCN", "product": "CC(=O)NCC(=O)[CH-]CN", "deprotonation_enthalpy_kj_per_mol": 1469}
{"substituent": "silyl", "molecule": "CC(=O)NCC(=O)C[SiH3]", "product": "CC(=O)NCC(=O)[CH-][SiH3]", "deprotonation_enthalpy_kj_per_mol": 1434}
{"substituent": "isopropyl", "molecule": "CC(=O)NCC(=O)CC(C)C", "product": "CC(=O)NCC(=O)[CH-]C(C)C", "deprotonation_enthalpy_kj_per_mol": 1480}
{"substituent": "amino", "molecule": "CC(=O)NCC(=O)CN", "product": "CC(=O)NCC(=O)[CH-]N", "deprotonation_enthalpy_kj_per_mol": 1476}
{"substituent": "fluoro", "molecule": "CC(=O)NCC(=O)CF", "product": "CC(=O)NCC(=O)[CH-]F", "deprotonation_enthalpy_kj_per_mol": 1473}
{"substituent": "benzyl", "molecule": "CC(=O)NCC(=O)CCc1ccccc1", "product": "CC(=O)NCC(=O)[CH-]Cc1ccccc1", "deprotonation_enthalpy_kj_per_mol": 1463}
{"substituent": "ethyl", "molecule": "CCCC(=O)CNC(C)=O", "product": "CC[CH-]C(=O)CNC(C)=O", "deprotonation_enthalpy_kj_per_mol": 1483}
{"substituent": "carbamoyl", "molecule": "CC(=O)NCC(=O)CC(N)=O", "product": "CC(=O)NCC(=O)[CH-]C(N)=O", "deprotonation_enthalpy_kj_per_mol": 1381}
{"substituent": "acetoxy", "molecule": "CC(=O)NCC(=O)COC(C)=O", "product": "CC(=O)NCC(=O)[CH-]OC(C)=O", "deprotonation_enthalpy_kj_per_mol": 1460}
{"substituent": "hydroxymethyl", "molecule": "CC(=O)NCC(=O)CCO", "product": "CC(=O)NCC(=O)[CH-]CO", "deprotonation_enthalpy_kj_per_mol": 1452}
{"substituent": "tert-butyl", "molecule": "CC(=O)NCC(=O)CC(C)(C)C", "product": "CC(=O)NCC(=O)[CH-]C(C)(C)C", "deprotonation_enthalpy_kj_per_mol": 1473}
{"substituent": "vinyl", "molecule": "C=CCC(=O)CNC(C)=O", "product": "C=C[CH-]C(=O)CNC(C)=O", "deprotonation_enthalpy_kj_per_mol": 1428}
{"substituent": "trifluoromethyl", "molecule": "CC(=O)NCC(=O)CC(F)(F)F", "product": "CC(=O)NCC(=O)[CH-]C(F)(F)F", "deprotonation_enthalpy_kj_per_mol": 1411}
{"substituent": "formyl", "molecule": "CC(=O)NCC(=O)CC=O", "product": "CC(=O)NCC(=O)[CH-]C=O", "deprotonation_enthalpy_kj_per_mol": 1368}
{"substituent": "cyclopropyl", "molecule": "CC(=O)NCC(=O)CC1CC1", "product": "CC(=O)NCC(=O)[CH-]C1CC1", "deprotonation_enthalpy_kj_per_mol": 1476}
{"substituent": "ethynyl", "molecule": "C#CCC(=O)CNC(C)=O", "product": "C#C[CH-]C(=O)CNC(C)=O", "deprotonation_enthalpy_kj_per_mol": 1413}
{"substituent": "carboxy", "molecule": "CC(=O)NCC(=O)CC(=O)O", "product": "CC(=O)NCC(=O)[CH-]C(=O)O", "deprotonation_enthalpy_kj_per_mol": 1376}
{"substituent": "methylthio", "molecule": "CSCC(=O)CNC(C)=O", "product": "CS[CH-]C(=O)CNC(C)=O", "deprotonation_enthalpy_kj_per_mol": 1443}
{"substituent": "chloro", "molecule": "CC(=O)NCC(=O)CCl", "product": "CC(=O)NCC(=O)[CH-]Cl", "deprotonation_enthalpy_kj_per_mol": 1443}